**Proton affinities (computed, gas phase, 298.15 K, machine-learned potential, ±2 kJ/mol)**

**C=CC(CC)OC(=O)CC(C)C**

| ion formed | atom | proton affinity (kJ/mol) |
| --- | --- | --- |
| C=CC(CC)OC(=[OH+])CC(C)C | O | 864.9 |
| C=CC(CC)[OH+]C(=O)CC(C)C | O | 789.1 |

**C#CC1C=CCCC1C(=O)O**

| ion formed | atom | proton affinity (kJ/mol) |
| --- | --- | --- |
| C#CC1C=CCCC1C(O)=[OH+] | O | 839.5 |

**COP(C)(=O)OCC(N)=O**

| ion formed | atom | proton affinity (kJ/mol) |
| --- | --- | --- |
| COP(C)(=[OH+])OCC(N)=O | O | 931.5 |
| COP(C)(=O)OCC(N)=[OH+] | O | 930.4 |

**CCc1ccccc1S(C)(=O)=O**

| ion formed | atom | proton affinity (kJ/mol) |
| --- | --- | --- |
| CCc1ccccc1S(C)(=O)=[OH+] | O | 831.3 |

**N#CCC(=O)CC(=O)C1CCC1**

| ion formed | atom | proton affinity (kJ/mol) |
| --- | --- | --- |
| N#CCC(=O)CC(=[OH+])C1CCC1 | O | 844.1 |
| [NH+]#CCC(=O)CC(=O)C1CCC1 | N | 800.9 |

**OCc1cc(C2CC2)n[nH]1**

| ion formed | atom | proton affinity (kJ/mol) |
| --- | --- | --- |
| OCc1cc(C2CC2)[nH+][nH]1 | N | 948.0 |
| [OH2+]Cc1cc(C2CC2)n[nH]1 | O | 778.2 |

**CCCOC(=O)C(O)CO**

| ion formed | atom | proton affinity (kJ/mol) |
| --- | --- | --- |
| CCCOC(=[OH+])C(O)CO | O | 851.3 |
| CCCOC(=O)C([OH2+])CO | O | 823.9 |
| CCC[OH+]C(=O)C(O)CO | O | 798.4 |

**CSCNC(=O)C(S)CBr**

| ion formed | atom | proton affinity (kJ/mol) |
| --- | --- | --- |
| CSCNC(=[OH+])C(S)CBr | O | 871.2 |
| C[SH+]CNC(=O)C(S)CBr | S | 838.5 |
| CSCNC(=O)C([SH2+])CBr | S | 790.4 |

**O=C(O)CC1=CCCC1c1ccco1**

| ion formed | atom | proton affinity (kJ/mol) |
| --- | --- | --- |
| OC(=[OH+])CC1=CCCC1c1ccco1 | O | 865.4 |
| O=C([OH2+])CC1=CCCC1c1ccco1 | O | 786.4 |

**CCc1ccccc1O**

| ion formed | atom | proton affinity (kJ/mol) |
| --- | --- | --- |
| CCc1ccccc1[OH2+] | O | 758.5 |